# Calculated binding of pairs of molecules (isolated molecules, best geometry found, against the relaxed molecules far apart, ±0.004 eV)

| pair | energy gained on contact (eV) | closest contact |
| --- | --- | --- |
| C/N=N/CSC with pyrrole (c1cc[nH]c1) | 0.280 | N···H 2.06 Å |